# Computed conformers of Nc1cncc(S(N)(=O)=O)c1NO (gas phase, atoms numbered as in the SMILES, hydrogens last, ±0.1 kcal/mol)

conformer  shape                                                                                                                                                                 ΔE (kcal/mol)
1          H14-N1-C2-C3 1°; C5-C6-S7-N8 -105°; C6-S7-N8-H18 -55°; C6-C11-N12-O13 -34°; C11-N12-O13-H21 96°; hydrogen bond N8-H···O13 2.18 Å; hydrogen bond O13-H···O10 1.98 Å    0.00
2          H14-N1-C2-C3 -135°; C5-C6-S7-N8 -120°; C6-S7-N8-H18 -57°; C6-C11-N12-O13 95°; C11-N12-O13-H21 -88°; hydrogen bond O13-H···O10 2.00 Å                                  0.56
3          H14-N1-C2-C3 -121°; C5-C6-S7-N8 -102°; C6-S7-N8-H18 150°; C6-C11-N12-O13 -31°; C11-N12-O13-H21 94°; hydrogen bond N8-H···O13 2.24 Å; hydrogen bond O13-H···O9 1.96 Å  1.43
4          H14-N1-C2-C3 -170°; C5-C6-S7-N8 105°; C6-S7-N8-H18 -71°; C6-C11-N12-O13 76°; C11-N12-O13-H21 136°; hydrogen bond N8-H···O13 2.10 Å; hydrogen bond N12-H···O9 2.06 Å   1.65
5          H14-N1-C2-C3 129°; C5-C6-S7-N8 -117°; C6-S7-N8-H18 145°; C6-C11-N12-O13 9°; C11-N12-O13-H21 51°; hydrogen bond N8-H···O13 2.20 Å; hydrogen bond O13-H···O10 1.85 Å    3.27